**Reaction enthalpies from bond strengths, computed (gas phase, 298.15 K, bond dissociation enthalpies in kcal/mol, ±0.5 kcal/mol)**

C=C(C)CB(C)C + C → C=C(C)CC + CBC; broken C-B in C=C(C)CB(C)C 89.1, C-H in C 104.7; formed C-C in C=C(C)CC 76.5, B-H in CBC 103.8; ΔH 193.8 - 180.3 = 13.5 kcal/mol